Computed positions (Å), relaxed molecules. Atoms in the order of the SMILES, hydrogens last

**CC/C=C\[C@H](C=O)C(N)=O**

21
CC/C=C\[C@H](C=O)C(N)=O
C -0.110 2.673 -0.997
C -0.742 1.371 -1.492
C -1.434 0.656 -0.375
C -0.996 -0.410 0.302
C 0.306 -1.136 0.046
C -0.019 -2.608 -0.008
O 0.097 -3.396 0.903
C 1.347 -0.661 1.063
N 1.412 -1.347 2.224
O 2.008 0.331 0.821
H 0.659 2.456 -0.258
H -0.860 3.318 -0.538
H 0.345 3.219 -1.822
H 0.029 0.747 -1.940
H -1.471 1.592 -2.274
H -2.367 1.096 -0.041
H -1.579 -0.783 1.136
H 0.693 -0.843 -0.929
H -0.443 -2.938 -0.971
H 0.997 -2.263 2.275
H 2.126 -1.074 2.876

Bonds of each atom but hydrogen, with their lengths:
C1: C2 1.530, H11 1.088, H12 1.091, H13 1.089
C2: C1 1.530, C3 1.496, H14 1.088, H15 1.092
C3: C2 1.496, C4 1.337, H16 1.084
C4: C3 1.337, C5 1.513, H17 1.084
C5: C4 1.513, C6 1.508, C8 1.531, H18 1.089
C6: C5 1.508, O7 1.210, H19 1.103
O7: C6 1.210
C8: C5 1.531, N9 1.350, O10 1.216
N9: C8 1.350, H20 1.007, H21 1.005
O10: C8 1.216

Double bonds: C3=C4, C6=O7, C8=O10

Angles: C1–C2–C3 111°, C2–C3–C4 127°, C3–C4–C5 125°, C4–C5–C6 107°, C4–C5–C8 109°, C6–C5–C8 118°, C5–C6–O7 126°, C5–C8–N9 117°, C5–C8–O10 119°, N9–C8–O10 124°

**C=C[C@H](C=O)C(=C)C**

18
C=C[C@H](C=O)C(=C)C
C 2.127 -1.499 0.336
C 1.427 -0.378 0.492
C 0.479 0.146 -0.542
C 0.656 1.636 -0.781
O 1.230 2.388 -0.033
C -0.983 -0.043 -0.174
C -1.853 -0.512 -1.071
C -1.387 0.366 1.210
H 2.048 -2.092 -0.567
H 2.798 -1.852 1.105
H 1.530 0.207 1.396
H 0.650 -0.356 -1.498
H 0.164 2.011 -1.697
H -2.901 -0.621 -0.828
H -1.537 -0.810 -2.061
H -1.069 1.388 1.426
H -0.915 -0.278 1.952
H -2.465 0.303 1.333

Bonds of each atom but hydrogen, with their lengths:
C1: C2 1.331, H9 1.083, H10 1.080
C2: C1 1.331, C3 1.497, H11 1.082
C3: C2 1.497, C4 1.519, C6 1.519, H12 1.093
C4: C3 1.519, O5 1.206, H13 1.105
O5: C4 1.206
C6: C3 1.519, C7 1.335, C8 1.499
C7: C6 1.335, H14 1.081, H15 1.081
C8: C6 1.499, H16 1.092, H17 1.090, H18 1.087

Double bonds: C1=C2, C4=O5, C6=C7

Angles: C1–C2–C3 123°, C2–C3–C4 112°, C2–C3–C6 113°, C4–C3–C6 106°, C3–C4–O5 125°, C3–C6–C7 121°, C3–C6–C8 117°, C7–C6–C8 123°

**C=C(C)C/C=C\CC(C)=O**

24
C=C(C)C/C=C\CC(C)=O
C 1.872 0.152 1.248
C 1.315 1.197 0.635
C 2.136 2.272 -0.014
C -0.178 1.395 0.527
C -1.003 0.405 1.285
C -1.826 -0.517 0.778
C -2.093 -0.789 -0.676
C -1.448 -2.115 -1.051
C -0.004 -2.058 -1.473
O -2.068 -3.153 -0.985
H 2.947 0.049 1.302
H 1.272 -0.620 1.711
H 3.201 2.075 0.084
H 1.919 3.244 0.433
H 1.895 2.351 -1.075
H -0.406 2.403 0.892
H -0.445 1.403 -0.533
H -0.910 0.450 2.364
H -2.347 -1.173 1.466
H -3.165 -0.885 -0.846
H -1.699 0.005 -1.307
H 0.573 -1.443 -0.782
H 0.409 -3.061 -1.528
H 0.056 -1.586 -2.456

Bonds of each atom but hydrogen, with their lengths:
C1: C2 1.333, H11 1.081, H12 1.082
C2: C1 1.333, C3 1.500, C4 1.510
C3: C2 1.500, H13 1.087, H14 1.092, H15 1.091
C4: C2 1.510, C5 1.495, H16 1.096, H17 1.093
C5: C4 1.495, C6 1.336, H18 1.084
C6: C5 1.336, C7 1.503, H19 1.084
C7: C6 1.503, C8 1.521, H20 1.090, H21 1.088
C8: C7 1.521, C9 1.505, O10 1.211
C9: C8 1.505, H22 1.090, H23 1.086, H24 1.092
O10: C8 1.211

Double bonds: C1=C2, C5=C6, C8=O10

Angles: C1–C2–C3 122°, C1–C2–C4 123°, C3–C2–C4 115°, C2–C4–C5 115°, C4–C5–C6 127°, C5–C6–C7 127°, C6–C7–C8 109°, C7–C8–C9 116°, C7–C8–O10 121°, C9–C8–O10 123°

**C#C/C=C(\CC(C)=O)C1CC1**

23
C#C/C=C(\CC(C)=O)C1CC1
C -1.380 3.066 -1.049
C -0.624 2.319 -0.474
C 0.264 1.452 0.225
C 0.382 0.137 -0.029
C -0.467 -0.558 -1.060
C -1.573 -1.320 -0.342
C -2.840 -0.557 -0.069
O -1.414 -2.467 0.012
C 1.332 -0.742 0.693
C 2.491 -0.209 1.476
C 2.737 -0.887 0.158
H -2.040 3.725 -1.557
H 0.861 1.903 1.007
H -0.898 0.170 -1.746
H 0.138 -1.281 -1.607
H -3.480 -1.122 0.600
H -3.357 -0.383 -1.014
H -2.609 0.422 0.349
H 0.888 -1.663 1.050
H 2.639 0.859 1.515
H 2.763 -0.736 2.378
H 3.009 -0.256 -0.675
H 3.178 -1.872 0.157

Bonds of each atom but hydrogen, with their lengths:
C1: C2 1.208, H12 1.062
C2: C1 1.208, C3 1.424
C3: C2 1.424, C4 1.344, H13 1.082
C4: C3 1.344, C5 1.506, C9 1.482
C5: C4 1.506, C6 1.523, H14 1.089, H15 1.090
C6: C5 1.523, C7 1.504, O8 1.211
C7: C6 1.504, H16 1.085, H17 1.091, H18 1.089
O8: C6 1.211
C9: C4 1.482, C10 1.497, C11 1.510, H19 1.083
C10: C9 1.497, C11 1.502, H20 1.079, H21 1.079
C11: C9 1.510, C10 1.502, H22 1.080, H23 1.079

Double bonds: C3=C4, C6=O8
Triple bond: C1#C2

Angles: C1–C2–C3 179°, C2–C3–C4 124°, C3–C4–C5 122°, C3–C4–C9 123°, C5–C4–C9 115°, C4–C5–C6 109°, C5–C6–C7 116°, C5–C6–O8 121°, C7–C6–O8 123°, C4–C9–C10 123°, C4–C9–C11 119°, C10–C9–C11 60°, C9–C10–C11 60°, C9–C11–C10 60°